Computed tautomeric equilibria (gas phase, 298.15 K, ±0.5 kcal/mol):

tautomer A: tautomer B, ΔH (A to B) (kcal/mol), ΔG (A to B) (kcal/mol), B at equilibrium (%)
CSc1ccncc1C(=N)O: CSc1ccncc1C(N)=O, -11.8, -12.0, >99
C=C(O)Nc1cnccc1SC: CSc1ccncc1NC(C)=O, -23.3, -24.1, >99
CSc1ccncc1N=C(C)O: CSc1ccncc1NC(C)=O, -9.2, -9.9, >99